Bonds broken and formed (calculated, gas phase, 298.15 K, bond dissociation enthalpies in kJ/mol, from a machine-learned potential, ±2 kJ/mol)

Nc1ccc(CO)cc1 + chloromethane, CCl -> methylamine, CN + OCc1ccc(Cl)cc1
Broken: N-C in Nc1ccc(CO)cc1 436.5, C-Cl in chloromethane, CCl 349.7
Formed: N-C in methylamine, CN 352.4, C-Cl in OCc1ccc(Cl)cc1 403.4
ΔH = 786.2 - 755.8 = 30.4 kJ/mol

Nc1ccc(Cl)cc1 + hydrogen chloride, Cl -> Nc1ccc(Cl)cc1Cl + hydrogen, [H][H]
Broken: C-H in Nc1ccc(Cl)cc1 474.4, Cl-H in hydrogen chloride, Cl 431.1
Formed: C-Cl in Nc1ccc(Cl)cc1Cl 410.4, H-H in hydrogen, [H][H] 435.4
ΔH = 905.5 - 845.8 = 59.7 kJ/mol